Calculated enthalpies of isomers (gas phase, 298.15 K)

C14H20N6O4 (±0.3 kcal/mol)

isomer: relative enthalpy (kcal/mol)
COC(=O)c1ccnc(C(=O)N[C@@H]2CCC[C@H](NN)N2C(N)=O)c1: 0.0
COC(=O)c1ccnc(C(=O)N[C@@H]2CCC[C@@H](NN)N2C(N)=O)c1: 3.0

C9H10NO5P (±0.7 kcal/mol)

N#Cc1ccc([C@@H](O)COP(=O)(O)O)cc1: 0.0
N#Cc1ccc([C@@H](CO)OP(=O)(O)O)cc1: 0.4

C7H9NS (±0.19 kcal/mol)

C/N=C/Cc1cccs1: 0.0
C/N=C\Cc1cccs1: 4.0

C8H14BFN2O2 (±0.2 kcal/mol)

CN[C@@]1(C#N)CC[C@@H](B(O)O)C[C@@H]1F: 0.0
CN[C@@]1(C#N)CC[C@H](B(O)O)C[C@H]1F: 0.2
CN[C@@]1(C#N)CC[C@H](B(O)O)C[C@@H]1F: 1.2
CN[C@@]1(C#N)CC[C@@H](B(O)O)C[C@H]1F: 1.5

C10H16O (±0.2 kcal/mol)

C1CC([C@@H]2O[C@H]2C2CCC2)C1: 0.0
C1CC([C@H]2O[C@H]2C2CCC2)C1: 2.3

C9H14O (±0.2 kcal/mol)

C1C[C@@H]2[C@@H]3CC[C@@H]3C[C@@H]2O1: 0.0
C1C[C@@H]2[C@@H]3CC[C@@H]3C[C@H]2O1: 9.8
C1C[C@@H]2[C@@H]3CC[C@H]3C[C@@H]2O1: 17.2
C1C[C@@H]2[C@@H]3CC[C@H]3C[C@H]2O1: 42.9

C6H9NO2 (±0.19 kcal/mol)

O=[N+]([O-])/C=C/C1CCC1: 0.0
O=[N+]([O-])/C=C\C1CCC1: 2.4

C6H7N3O2 (±0.5 kcal/mol)

Nc1ccnc(CC(=O)O)n1: 0.0
Cc1ncnc(C(=O)O)c1N: 1.8
CC(=O)c1cc(C(N)=O)[nH]n1: 17.2
NCc1cnc(C(=O)O)cn1: 20.0
COC(=O)c1ncc(N)cn1: 28.2
NNc1cccnc1C(=O)O: 29.1
NCc1ccc(C(=O)O)nn1: 36.1
N#CCO[C@@H](O)c1cn[nH]c1: 55.2
COC(=O)c1nnncc1C: 67.9
C=CCOc1ncc(O)nn1: 68.6
NCc1ccncc1[N+](=O)[O-]: 94.2
CCc1cnc([N+](=O)[O-])cn1: 94.5